Heats of reaction, computed (isolated molecules, 298.15 K, ±0.5 to 1.2 kcal/mol):

reaction: type, reaction enthalpy (kcal/mol)
- COC(Cl)N(CO)C(=O)O + Cl = COCN(CO)C(=O)O + ClCl: reverse of the chlorination of a saturated carbon, 31.0
- COCNCO + O=C(O)O = COCN(CO)C(=O)O + O: reverse of the hydrolysis of the C(=O)-N bond, -6.4
- COc1c(C(Cl)(C#N)N[Si](C)(C)C)c(C(=O)O)nc(Cl)c1S(N)(=O)=O + Cl = COc1c(S(N)(=O)=O)cnc(C(=O)O)c1C(Cl)(C#N)N[Si](C)(C)C + ClCl: reverse of the chlorination of the aromatic ring, 19.3
- COc1c(C(Cl)(C#N)N[Si](C)(C)C)cncc1S(N)(=O)=O + O=C=O = COc1c(S(N)(=O)=O)cnc(C(=O)O)c1C(Cl)(C#N)N[Si](C)(C)C: reverse of the loss of carbon dioxide, 8.0
- COc1ccc(C2CC(Cl)C2)cc1 + Cl = COc1ccc(C2CCC2)cc1 + ClCl: reverse of the chlorination of a saturated carbon, 32.5
- COc1ccc(C2CCC2)cc1[N+](=O)[O-] + O = COc1ccc(C2CCC2)cc1 + O[N+](=O)[O-]: reverse of the nitration of the aromatic ring with nitric acid, 25.5
- C#CC=C(O)OC + O = C#CCC(O)(O)OC: reverse of the loss of water, -13.5
- C#C + CCC(O)(O)OC = C#CCC(O)(O)OC + C: reverse of the exchange of groups with methane, -6.5